## Effects of one substituent, computed (isolated molecules, 298.15 K, from a machine-learned potential, ±0.5 kcal/mol)

### Bond dissociation enthalpy

substituent: molecule | product | bond dissociation enthalpy (kcal/mol)
methylthio: CSCC#CCN(C)C | CS[CH]C#CCN(C)C + [H] | 83.7
amino: CN(C)CC#CCN | CN(C)CC#C[CH]N + [H] | 81.4
tert-butyl: CN(C)CC#CCC(C)(C)C | CN(C)CC#C[CH]C(C)(C)C + [H] | 89.8
chloro: CN(C)CC#CCCl | CN(C)CC#C[CH]Cl + [H] | 86.8
methoxy: COCC#CCN(C)C | CO[CH]C#CCN(C)C + [H] | 84.3
isopropyl: CC(C)CC#CCN(C)C | CC(C)[CH]C#CCN(C)C + [H] | 89.4
nitro: CN(C)CC#CC[N+](=O)[O-] | CN(C)CC#C[CH][N+](=O)[O-] + [H] | 86.2
hydroxymethyl: CN(C)CC#CCCO | CN(C)CC#C[CH]CO + [H] | 90.4

ethynyl: C#CCC(C)CO | C#CCC(C)[CH]O + [H] | 95.1
aminomethyl: CC(CO)CCN | CC([CH]O)CCN + [H] | 92.8
methoxy: COCC(C)CO | COCC(C)[CH]O + [H] | 94.6
acetamido: CC(=O)NCC(C)CO | CC(=O)NCC(C)[CH]O + [H] | 95.5
chloro: CC(CO)CCl | CC([CH]O)CCl + [H] | 95.2
trifluoromethyl: CC(CO)CC(F)(F)F | CC([CH]O)CC(F)(F)F + [H] | 95.5
methyl: CCC(C)CO | CCC(C)[CH]O + [H] | 95.2
hydroxymethyl: CC(CO)CCO | CC([CH]O)CCO + [H] | 96.1

### Loss of hydrogen from the alcohol

substituent: molecule | product | reaction enthalpy (kcal/mol)
dimethoxyphosphoryloxy: COP(=O)(OC)OCC(O)CC(F)(F)F | COP(=O)(OC)OCC(=O)CC(F)(F)F + [H][H] | 22.8
tert-butyl: CC(C)(C)CC(O)CC(F)(F)F | CC(C)(C)CC(=O)CC(F)(F)F + [H][H] | 16.0
methoxycarbonyl: COC(=O)CC(O)CC(F)(F)F | COC(=O)CC(=O)CC(F)(F)F + [H][H] | 19.7
diazomethyl: [N-]=[N+]=CCC(O)CC(F)(F)F | [N-]=[N+]=CCC(=O)CC(F)(F)F + [H][H] | 18.7
benzyl: OC(CCc1ccccc1)CC(F)(F)F | O=C(CCc1ccccc1)CC(F)(F)F + [H][H] | 17.5
methylsulfonyl: CS(=O)(=O)CC(O)CC(F)(F)F | CS(=O)(=O)CC(=O)CC(F)(F)F + [H][H] | 19.6
acetyl: CC(=O)CC(O)CC(F)(F)F | CC(=O)CC(=O)CC(F)(F)F + [H][H] | 19.2
amino: NCC(O)CC(F)(F)F | NCC(=O)CC(F)(F)F + [H][H] | 18.8